# Calculated tautomeric equilibria (gas phase, 298.15 K, ±1.5 kJ/mol)

{"tautomer_a": "N#CCNC(=O)CBr", "tautomer_b": "N#CCNC(O)=CBr", "delta_h_a_to_b_kj_per_mol": 93.2, "delta_g_a_to_b_kj_per_mol": 95.0, "b_at_equilibrium": "<1"}
{"tautomer_a": "N#CCNC(=O)CBr", "tautomer_b": "N#CCN=C(O)CBr", "delta_h_a_to_b_kj_per_mol": 55.2, "delta_g_a_to_b_kj_per_mol": 56.9, "b_at_equilibrium": "<1"}